Computed reaction enthalpies from bond strengths (isolated molecules, 298.15 K, bond dissociation enthalpies in kcal/mol, ±0.5 kcal/mol)

NC(CCl)C(=O)O + ClCl -> Cl + NC(Cl)(CCl)C(=O)O; broken H-C in NC(CCl)C(=O)O 78.6, Cl-Cl in ClCl 57.8; formed H-Cl in Cl 103.0, C-Cl in NC(Cl)(CCl)C(=O)O 63.6; ΔH 136.4 - 166.6 = -30.2 kcal/mol

O=C(O)C(CCO)C(F)(F)F + CCl -> CC(C(=O)O)C(F)(F)F + OCCCl; broken C-C in O=C(O)C(CCO)C(F)(F)F 90.2, C-Cl in CCl 83.6; formed C-C in CC(C(=O)O)C(F)(F)F 89.5, C-Cl in OCCCl 86.0; ΔH 173.8 - 175.5 = -1.7 kcal/mol